**Reaction enthalpies from bond strengths, calculated (gas phase, 298.15 K, bond dissociation enthalpies in kcal/mol, ±0.5 kcal/mol)**

CN(CO)C(=O)CC(F)F + hydrogen chloride (Cl) → CN(CO)C(=O)C(Cl)C(F)F + hydrogen ([H][H])
Broken: C-H in CN(CO)C(=O)CC(F)F 98.1, Cl-H in hydrogen chloride (Cl) 103.0
Formed: C-Cl in CN(CO)C(=O)C(Cl)C(F)F 77.0, H-H in hydrogen ([H][H]) 104.1
ΔH = 201.1 - 181.1 = 20.0 kcal/mol